## Calculated bond dissociation enthalpies (isolated molecules, 298.15 K, ±2 kJ/mol)

### COc1cc(CO)on1

bond	radicals formed	bond dissociation enthalpy (kJ/mol)
C-O	[CH3] + [O]c1cc(CO)on1	295
C-O	[CH2]c1cc(OC)no1 + [OH]	332
C-H	COc1cc([CH]O)on1 + [H]	350
C-H	[CH2]Oc1cc(CO)on1 + [H]	416
O-H	COc1cc(C[O])on1 + [H]	440
C-C	COc1c[c]on1 + [CH2]O	441
C-O	C[O] + OCc1c[c]no1	449
C-H	COc1[c]c(CO)on1 + [H]	511

### COc1cc(Cc2ccccc2)no1

bond	radicals formed	bond dissociation enthalpy (kJ/mol)
C-O	[CH3] + [O]c1cc(Cc2ccccc2)no1	233
C-H	COc1cc([CH]c2ccccc2)no1 + [H]	349
C-C	[CH2]c1cc(OC)on1 + [c]1ccccc1	394
C-C	COc1c[c]no1 + [CH2]c1ccccc1	404
C-H	[CH2]Oc1cc(Cc2ccccc2)no1 + [H]	417
C-O	C[O] + [c]1cc(Cc2ccccc2)no1	456
C-H	COc1cc(Cc2c[c]ccc2)no1 + [H]	471
C-H	COc1cc(Cc2[c]cccc2)no1 + [H]	471
C-H	COc1cc(Cc2cc[c]cc2)no1 + [H]	472
C-H	COc1[c]c(Cc2ccccc2)no1 + [H]	510

### COc1cc(F)on1

bond	radicals formed	bond dissociation enthalpy (kJ/mol)
C-O	[CH3] + [O]c1cc(F)on1	300
C-H	[CH2]Oc1cc(F)on1 + [H]	419
C-O	C[O] + Fc1c[c]no1	455
C-H	COc1[c]c(F)on1 + [H]	518
C-F	COc1c[c]on1 + [F]	543

### COc1cc(N(C)C)on1

bond	radicals formed	bond dissociation enthalpy (kJ/mol)
C-O	[CH3] + CN(C)c1cc([O])no1	283
C-N	C[N]c1cc(OC)no1 + [CH3]	290
C-H	[CH2]N(C)c1cc(OC)no1 + [H]	387
C-H	[CH2]Oc1cc(N(C)C)on1 + [H]	416
C-N	COc1c[c]on1 + C[N]C	442
C-O	C[O] + CN(C)c1c[c]no1	449
C-H	COc1[c]c(N(C)C)on1 + [H]	512

### COc1cc(O)on1

bond	radicals formed	bond dissociation enthalpy (kJ/mol)
C-O	[CH3] + [O]c1cc(O)on1	294
O-H	COc1cc([O])on1 + [H]	329
C-H	[CH2]Oc1cc(O)on1 + [H]	417
C-O	C[O] + Oc1c[c]no1	452
C-O	COc1c[c]on1 + [OH]	498
C-H	COc1[c]c(O)on1 + [H]	517

### COc1cc(OC(C)=O)no1

bond	radicals formed	bond dissociation enthalpy (kJ/mol)
C-O	[CH3] + CC(=O)Oc1cc([O])on1	231
C-O	COc1cc([O])no1 + C[C]=O	319
C-C	COc1cc(O[C]=O)no1 + [CH3]	396
C-H	[CH2]C(=O)Oc1cc(OC)on1 + [H]	412
C-H	[CH2]Oc1cc(OC(C)=O)no1 + [H]	419
C-O	COc1c[c]no1 + CC([O])=O	428
C-O	C[O] + CC(=O)Oc1c[c]on1	459
C-H	COc1[c]c(OC(C)=O)no1 + [H]	510

### COc1cc(S(C)=O)no1

bond	radicals formed	bond dissociation enthalpy (kJ/mol)
C-S	COc1cc([S]=O)no1 + [CH3]	220
C-O	[CH3] + CS(=O)c1cc([O])on1	239
C-S	COc1c[c]no1 + C[S]=O	277
C-H	[CH2]Oc1cc(S(C)=O)no1 + [H]	420
C-H	[CH2]S(=O)c1cc(OC)on1 + [H]	430
C-O	C[O] + CS(=O)c1c[c]on1	461
C-H	COc1[c]c(S(C)=O)no1 + [H]	518

### COc1cc(SC)on1

bond	radicals formed	bond dissociation enthalpy (kJ/mol)
C-S	COc1cc([S])on1 + [CH3]	277
C-O	[CH3] + CSc1cc([O])no1	292
C-S	COc1c[c]on1 + C[S]	386
C-H	[CH2]Sc1cc(OC)no1 + [H]	400
C-H	[CH2]Oc1cc(SC)on1 + [H]	417
C-O	C[O] + CSc1c[c]no1	451
C-H	COc1[c]c(SC)on1 + [H]	512